## Vibrations, computed (isolated molecules, harmonic)

### c1cnc(NCCC[C@H]2CCN[C@@H]3CC[C@@H]23)cn1, C14H22N4

Vibrational wavenumbers, cm⁻¹: 24, 28, 46, 64, 98, 134, 150, 185, 209, 248, 262, 279, 323, 366, 374, 394, 410, 426, 440, 464, 526, 552, 572, 605, 630, 655, 663, 726, 768, 779, 804, 812, 843, 847, 870, 886, 900, 908, 921, 924, 970, 976, 988, 1018, 1021, 1032, 1050, 1066, 1074, 1091, 1105, 1114, 1130, 1148, 1169, 1176, 1189, 1205, 1214, 1229, 1233, 1238, 1260, 1261, 1268, 1294, 1312, 1321, 1329, 1339, 1347, 1364, 1369, 1372, 1380, 1401, 1408, 1414, 1428, 1431, 1471, 1480, 1489, 1490, 1492, 1500, 1511, 1512, 1514, 1548, 1590, 1637, 2993, 3011, 3018, 3025, 3029, 3031, 3032, 3054, 3062, 3066, 3072, 3074, 3086, 3090, 3123, 3126, 3135, 3149, 3176, 3207, 3476, 3635
Zero-point energy: 9.655 eV
Entropy at 298.15 K (vibrations below 60 cm^-1 counted as 60): 532.7 J/(mol K)
Rotational constants (GHz): 1.054, 0.182, 0.162

### c1cnc(NCc2c[nH]cn2)nc1, C8H9N5

Vibrational wavenumbers, cm⁻¹: 32, 41, 53, 137, 196, 211, 339, 369, 411, 507, 520, 536, 551, 638, 650, 655, 678, 745, 795, 796, 821, 837, 847, 947, 968, 987, 997, 1004, 1006, 1084, 1090, 1110, 1118, 1138, 1218, 1240, 1261, 1297, 1324, 1369, 1372, 1398, 1442, 1467, 1470, 1490, 1529, 1564, 1609, 1613, 1641, 3087, 3147, 3167, 3170, 3228, 3261, 3287, 3629, 3683
Zero-point energy: 4.760 eV
Entropy at 298.15 K (vibrations below 60 cm^-1 counted as 60): 428.5 J/(mol K)
Rotational constants (GHz): 1.814, 0.478, 0.444

### c1cnc(NCc2ccc3ccncc3c2)nc1, C14H12N4

Vibrational wavenumbers, cm⁻¹: 14, 31, 40, 97, 145, 158, 179, 222, 285, 305, 386, 396, 409, 480, 482, 487, 499, 516, 527, 594, 622, 645, 658, 669, 742, 792, 796, 799, 811, 817, 846, 864, 896, 896, 952, 972, 986, 994, 997, 999, 1009, 1016, 1055, 1087, 1112, 1131, 1161, 1174, 1208, 1226, 1235, 1260, 1280, 1297, 1318, 1363, 1367, 1384, 1399, 1432, 1442, 1458, 1476, 1485, 1492, 1543, 1574, 1615, 1616, 1635, 1642, 1682, 3061, 3122, 3146, 3162, 3171, 3173, 3179, 3180, 3196, 3198, 3231, 3645
Zero-point energy: 6.487 eV
Entropy at 298.15 K (vibrations below 60 cm^-1 counted as 60): 490.8 J/(mol K)
Rotational constants (GHz): 1.417, 0.180, 0.169

### c1cnc(NCc2ccc3ncsc3c2)cn1, C12H10N4S

Vibrational wavenumbers, cm⁻¹: 14, 30, 54, 99, 158, 170, 198, 242, 299, 331, 389, 424, 430, 451, 489, 497, 534, 537, 564, 615, 645, 658, 676, 714, 760, 768, 796, 833, 845, 845, 852, 862, 909, 922, 924, 974, 976, 993, 1021, 1074, 1076, 1101, 1142, 1176, 1217, 1230, 1238, 1252, 1295, 1323, 1326, 1349, 1357, 1389, 1423, 1444, 1482, 1488, 1512, 1514, 1541, 1591, 1601, 1635, 1648, 3072, 3139, 3151, 3169, 3178, 3202, 3207, 3210, 3221, 3614
Zero-point energy: 5.585 eV
Entropy at 298.15 K (vibrations below 60 cm^-1 counted as 60): 483.3 J/(mol K)
Rotational constants (GHz): 0.815, 0.248, 0.211

### c1cnc(NCc2ccnc3nocc23)nc1, C11H9N5O

Vibrational wavenumbers, cm⁻¹: 22, 26, 60, 119, 156, 169, 206, 240, 290, 308, 409, 468, 480, 502, 522, 527, 557, 597, 611, 619, 645, 660, 701, 790, 799, 816, 847, 852, 856, 889, 928, 938, 980, 984, 1001, 1004, 1010, 1062, 1079, 1090, 1115, 1145, 1150, 1227, 1254, 1277, 1288, 1316, 1368, 1377, 1392, 1412, 1438, 1442, 1459, 1479, 1492, 1554, 1577, 1616, 1628, 1643, 1671, 3054, 3120, 3160, 3173, 3176, 3189, 3233, 3272, 3648
Zero-point energy: 5.342 eV
Entropy at 298.15 K (vibrations below 60 cm^-1 counted as 60): 472.7 J/(mol K)
Rotational constants (GHz): 1.036, 0.296, 0.251

### c1cnc(Nc2scc3nccnc23)nn1, C9H6N6S

Vibrational wavenumbers, cm⁻¹: 39, 64, 91, 145, 183, 185, 206, 296, 315, 396, 430, 443, 487, 514, 543, 575, 585, 609, 617, 642, 686, 697, 721, 804, 810, 868, 868, 873, 875, 927, 973, 994, 997, 1023, 1033, 1070, 1136, 1162, 1191, 1204, 1302, 1332, 1348, 1378, 1395, 1415, 1434, 1498, 1540, 1555, 1575, 1596, 1607, 1621, 3162, 3180, 3180, 3219, 3262, 3589
Zero-point energy: 4.120 eV
Entropy at 298.15 K (vibrations below 60 cm^-1 counted as 60): 456.4 J/(mol K)
Rotational constants (GHz): 1.397, 0.282, 0.235